Calculated reaction thermochemistry (gas phase, 298.15 K, machine-learned potential, ±3 kJ/mol):

{"reaction": "C=C(C)c1ncccc1[N+](=O)[O-] + O (water) → CC(CO)c1ncccc1[N+](=O)[O-]", "type": "addition of water to the C=C bond", "heat_of_reaction_kj_per_mol": -40.5}
{"reaction": "C=C(C)c1ncccc1[N+](=O)[O-] + C=CC=C (1,3-butadiene) → CC1(c2ncccc2[N+](=O)[O-])CC=CCC1", "type": "Diels-Alder reaction with 1,3-butadiene", "heat_of_reaction_kj_per_mol": -151.3}
{"reaction": "CC(C)c1cccc(C(=O)CC=O)c1 + OO (hydrogen peroxide) → CC(C)c1cccc(C(=O)CC(=O)O)c1 + O (water)", "type": "oxidation of the C(=O)-H group with hydrogen peroxide", "heat_of_reaction_kj_per_mol": -369.6}
{"reaction": "CC(C)c1cccc(C(=O)CC=O)c1 + O[N+](=O)[O-] (nitric acid) → CC(C)c1cc(C(=O)CC=O)ccc1[N+](=O)[O-] + O (water)", "type": "nitration of the aromatic ring with nitric acid", "heat_of_reaction_kj_per_mol": -110.0}
{"reaction": "CN(C)C(=O)C[SiH3] + C (methane) → CC[SiH3] + CN(C)C=O (N,N-dimethylformamide)", "type": "exchange of groups with methane", "heat_of_reaction_kj_per_mol": 32.6}
{"reaction": "CN(C)C(=O)C[SiH3] + ClCl (chlorine) → CN(C)C(=O)C([SiH3])Cl + Cl (hydrogen chloride)", "type": "chlorination of a saturated carbon", "heat_of_reaction_kj_per_mol": -104.2}
{"reaction": "CC(=O)NC1CCNC(=O)C1 + C (methane) → CC (ethane) + O=CNC1CCNC(=O)C1", "type": "exchange of groups with methane", "heat_of_reaction_kj_per_mol": 37.4}
{"reaction": "CC(=O)NC1CCNC(=O)C1 + ClCl (chlorine) → CC(=O)NC1CCNC(=O)C1Cl + Cl (hydrogen chloride)", "type": "chlorination of a saturated carbon", "heat_of_reaction_kj_per_mol": -115.3}